Calculated bond strengths (isolated molecules, 298.15 K, from a machine-learned potential, ±2 kJ/mol):

CSC1CCC(C=O)C1:

{"bond": "C-S", "radicals_formed": "[CH3] + O=CC1CCC([S])C1", "bond_dissociation_enthalpy_kj_per_mol": 315.4}
{"bond": "C-S", "radicals_formed": "C[S] + O=CC1C[CH]CC1", "bond_dissociation_enthalpy_kj_per_mol": 301.2}
{"bond": "C-C", "radicals_formed": "CSC1C[CH]CC1 + [CH]=O", "bond_dissociation_enthalpy_kj_per_mol": 344.3}
{"bond": "C-H", "radicals_formed": "[CH2]SC1CCC(C=O)C1 + [H]", "bond_dissociation_enthalpy_kj_per_mol": 395.7}
{"bond": "C-H", "radicals_formed": "CS[C]1CCC(C=O)C1 + [H]", "bond_dissociation_enthalpy_kj_per_mol": 385.8}
{"bond": "C-H", "radicals_formed": "CSC1[CH]CC(C=O)C1 + [H]", "bond_dissociation_enthalpy_kj_per_mol": 410.4}
{"bond": "C-H", "radicals_formed": "CSC1C[CH]C(C=O)C1 + [H]", "bond_dissociation_enthalpy_kj_per_mol": 408.7}
{"bond": "C-H", "radicals_formed": "CSC1CC[C](C=O)C1 + [H]", "bond_dissociation_enthalpy_kj_per_mol": 366.2}
{"bond": "C-H", "radicals_formed": "CSC1CCC([C]=O)C1 + [H]", "bond_dissociation_enthalpy_kj_per_mol": 377.4}
{"bond": "C-H", "radicals_formed": "CSC1[CH]C(C=O)CC1 + [H]", "bond_dissociation_enthalpy_kj_per_mol": 408.3}

CSC1CCC(CO)C1:

{"bond": "C-S", "radicals_formed": "[CH3] + OCC1CCC([S])C1", "bond_dissociation_enthalpy_kj_per_mol": 307.9}
{"bond": "C-S", "radicals_formed": "C[S] + OCC1C[CH]CC1", "bond_dissociation_enthalpy_kj_per_mol": 293.9}
{"bond": "C-C", "radicals_formed": "CSC1C[CH]CC1 + [CH2]O", "bond_dissociation_enthalpy_kj_per_mol": 349.4}
{"bond": "C-O", "radicals_formed": "[CH2]C1CCC(SC)C1 + [OH]", "bond_dissociation_enthalpy_kj_per_mol": 393.0}
{"bond": "C-H", "radicals_formed": "[CH2]SC1CCC(CO)C1 + [H]", "bond_dissociation_enthalpy_kj_per_mol": 390.6}
{"bond": "C-H", "radicals_formed": "CS[C]1CCC(CO)C1 + [H]", "bond_dissociation_enthalpy_kj_per_mol": 378.4}
{"bond": "C-H", "radicals_formed": "CSC1[CH]CC(CO)C1 + [H]", "bond_dissociation_enthalpy_kj_per_mol": 401.1}
{"bond": "C-H", "radicals_formed": "CSC1C[CH]C(CO)C1 + [H]", "bond_dissociation_enthalpy_kj_per_mol": 406.5}
{"bond": "C-H", "radicals_formed": "CSC1CC[C](CO)C1 + [H]", "bond_dissociation_enthalpy_kj_per_mol": 398.8}
{"bond": "C-H", "radicals_formed": "CSC1CCC([CH]O)C1 + [H]", "bond_dissociation_enthalpy_kj_per_mol": 397.9}
{"bond": "O-H", "radicals_formed": "CSC1CCC(C[O])C1 + [H]", "bond_dissociation_enthalpy_kj_per_mol": 436.9}
{"bond": "C-H", "radicals_formed": "CSC1[CH]C(CO)CC1 + [H]", "bond_dissociation_enthalpy_kj_per_mol": 404.9}

CSC1CCC(Cc2ccccc2)C1:

{"bond": "C-S", "radicals_formed": "[CH3] + [S]C1CCC(Cc2ccccc2)C1", "bond_dissociation_enthalpy_kj_per_mol": 309.7}
{"bond": "C-S", "radicals_formed": "C[S] + [CH]1CCC(Cc2ccccc2)C1", "bond_dissociation_enthalpy_kj_per_mol": 294.1}
{"bond": "C-C", "radicals_formed": "CSC1C[CH]CC1 + [CH2]c1ccccc1", "bond_dissociation_enthalpy_kj_per_mol": 313.9}
{"bond": "C-C", "radicals_formed": "[CH2]C1CCC(SC)C1 + [c]1ccccc1", "bond_dissociation_enthalpy_kj_per_mol": 431.4}
{"bond": "C-H", "radicals_formed": "[CH2]SC1CCC(Cc2ccccc2)C1 + [H]", "bond_dissociation_enthalpy_kj_per_mol": 390.4}
{"bond": "C-H", "radicals_formed": "CS[C]1CCC(Cc2ccccc2)C1 + [H]", "bond_dissociation_enthalpy_kj_per_mol": 378.5}
{"bond": "C-H", "radicals_formed": "CSC1[CH]CC(Cc2ccccc2)C1 + [H]", "bond_dissociation_enthalpy_kj_per_mol": 400.8}
{"bond": "C-H", "radicals_formed": "CSC1C[CH]C(Cc2ccccc2)C1 + [H]", "bond_dissociation_enthalpy_kj_per_mol": 405.6}
{"bond": "C-H", "radicals_formed": "CSC1CC[C](Cc2ccccc2)C1 + [H]", "bond_dissociation_enthalpy_kj_per_mol": 399.1}
{"bond": "C-H", "radicals_formed": "CSC1CCC([CH]c2ccccc2)C1 + [H]", "bond_dissociation_enthalpy_kj_per_mol": 367.6}
{"bond": "C-H", "radicals_formed": "CSC1CCC(Cc2[c]cccc2)C1 + [H]", "bond_dissociation_enthalpy_kj_per_mol": 470.7}
{"bond": "C-H", "radicals_formed": "CSC1CCC(Cc2c[c]ccc2)C1 + [H]", "bond_dissociation_enthalpy_kj_per_mol": 470.6}
{"bond": "C-H", "radicals_formed": "CSC1CCC(Cc2cc[c]cc2)C1 + [H]", "bond_dissociation_enthalpy_kj_per_mol": 472.3}
{"bond": "C-H", "radicals_formed": "CSC1[CH]C(Cc2ccccc2)CC1 + [H]", "bond_dissociation_enthalpy_kj_per_mol": 404.5}

CSC1CCC(Cl)C1:

{"bond": "C-S", "radicals_formed": "[CH3] + [S]C1CCC(Cl)C1", "bond_dissociation_enthalpy_kj_per_mol": 311.3}
{"bond": "C-S", "radicals_formed": "C[S] + ClC1C[CH]CC1", "bond_dissociation_enthalpy_kj_per_mol": 294.3}
{"bond": "C-Cl", "radicals_formed": "CSC1C[CH]CC1 + [Cl]", "bond_dissociation_enthalpy_kj_per_mol": 349.1}
{"bond": "C-H", "radicals_formed": "[CH2]SC1CCC(Cl)C1 + [H]", "bond_dissociation_enthalpy_kj_per_mol": 392.9}
{"bond": "C-H", "radicals_formed": "CS[C]1CCC(Cl)C1 + [H]", "bond_dissociation_enthalpy_kj_per_mol": 380.5}
{"bond": "C-H", "radicals_formed": "CSC1[CH]CC(Cl)C1 + [H]", "bond_dissociation_enthalpy_kj_per_mol": 406.1}
{"bond": "C-H", "radicals_formed": "CSC1C[CH]C(Cl)C1 + [H]", "bond_dissociation_enthalpy_kj_per_mol": 402.8}
{"bond": "C-H", "radicals_formed": "CSC1CC[C](Cl)C1 + [H]", "bond_dissociation_enthalpy_kj_per_mol": 400.4}
{"bond": "C-H", "radicals_formed": "CSC1[CH]C(Cl)CC1 + [H]", "bond_dissociation_enthalpy_kj_per_mol": 399.2}

CSC1CCC(F)C1:

{"bond": "C-S", "radicals_formed": "[CH3] + FC1CCC([S])C1", "bond_dissociation_enthalpy_kj_per_mol": 310.3}
{"bond": "C-S", "radicals_formed": "C[S] + FC1C[CH]CC1", "bond_dissociation_enthalpy_kj_per_mol": 292.5}
{"bond": "C-F", "radicals_formed": "CSC1C[CH]CC1 + [F]", "bond_dissociation_enthalpy_kj_per_mol": 471.1}
{"bond": "C-H", "radicals_formed": "[CH2]SC1CCC(F)C1 + [H]", "bond_dissociation_enthalpy_kj_per_mol": 391.6}
{"bond": "C-H", "radicals_formed": "CS[C]1CCC(F)C1 + [H]", "bond_dissociation_enthalpy_kj_per_mol": 378.5}
{"bond": "C-H", "radicals_formed": "CSC1[CH]CC(F)C1 + [H]", "bond_dissociation_enthalpy_kj_per_mol": 404.9}
{"bond": "C-H", "radicals_formed": "CSC1C[CH]C(F)C1 + [H]", "bond_dissociation_enthalpy_kj_per_mol": 408.1}
{"bond": "C-H", "radicals_formed": "CSC1CC[C](F)C1 + [H]", "bond_dissociation_enthalpy_kj_per_mol": 413.2}
{"bond": "C-H", "radicals_formed": "CSC1[CH]C(F)CC1 + [H]", "bond_dissociation_enthalpy_kj_per_mol": 405.1}

ClC1CCC(Br)C1:

{"bond": "C-Cl", "radicals_formed": "[Cl] + BrC1C[CH]CC1", "bond_dissociation_enthalpy_kj_per_mol": 343.0}
{"bond": "C-Br", "radicals_formed": "ClC1C[CH]CC1 + [Br]", "bond_dissociation_enthalpy_kj_per_mol": 284.4}
{"bond": "C-H", "radicals_formed": "Cl[C]1CCC(Br)C1 + [H]", "bond_dissociation_enthalpy_kj_per_mol": 395.9}
{"bond": "C-H", "radicals_formed": "ClC1[CH]CC(Br)C1 + [H]", "bond_dissociation_enthalpy_kj_per_mol": 401.8}
{"bond": "C-H", "radicals_formed": "ClC1C[CH]C(Br)C1 + [H]", "bond_dissociation_enthalpy_kj_per_mol": 393.8}
{"bond": "C-H", "radicals_formed": "ClC1CC[C](Br)C1 + [H]", "bond_dissociation_enthalpy_kj_per_mol": 399.7}
{"bond": "C-H", "radicals_formed": "ClC1[CH]C(Br)CC1 + [H]", "bond_dissociation_enthalpy_kj_per_mol": 401.0}